One bond to hydrogen stretched or pressed: computed positions (bohr) and forces (hartree/bohr, ±0.00018); atoms in the order of the SMILES, hydrogens last

| molecule | bond | relaxed length (bohr) | length (bohr) | force on H, away from its neighbour (hartree/bohr) | energy above the relaxed shape (hartree) |
| --- | --- | --- | --- | --- | --- |
| COC/C=N/OC(=O)Cc1ccc(C#N)cc1 | C1–H19 | 2.067 | 2.686 | -0.0834 | 0.0352 |
| F/C(=C\[SiH3])C1CC1 | C7–H15 | 2.037 | 2.648 | -0.0923 | 0.0381 |

## COC/C=N/OC(=O)Cc1ccc(C#N)cc1

atom x y z Fx Fy Fz
C1 2.842 6.127 4.696 -0.0295 0.0010 0.0575
O2 1.519 8.031 3.358 0.0044 -0.0080 0.0096
C3 -1.076 7.486 3.137 -0.0028 -0.0008 -0.0007
C4 -1.533 5.439 1.237 0.0001 -0.0001 0.0000
N5 -2.683 3.450 1.947 0.0002 0.0001 0.0001
O6 -2.942 1.806 -0.158 0.0001 0.0004 -0.0003
C7 -3.832 -0.521 0.513 -0.0002 -0.0004 0.0013
O8 -4.323 -1.180 2.614 0.0001 0.0001 -0.0007
C9 -3.983 -2.160 -1.819 -0.0002 -0.0001 -0.0004
C10 -1.497 -3.500 -2.223 -0.0002 0.0000 0.0002
C11 -0.652 -5.269 -0.457 0.0000 0.0000 -0.0001
C12 1.638 -6.493 -0.792 0.0000 0.0001 -0.0004
C13 3.112 -5.953 -2.915 0.0004 -0.0001 0.0003
C14 5.485 -7.215 -3.272 -0.0013 0.0005 0.0001
N15 7.399 -8.234 -3.562 0.0010 -0.0005 -0.0001
C16 2.288 -4.184 -4.684 -0.0008 0.0002 0.0004
C17 -0.009 -2.965 -4.325 0.0005 -0.0003 -0.0003
H18 4.798 6.728 4.801 -0.0014 0.0008 0.0055
H19 1.851 5.852 7.177 0.0313 0.0072 -0.0770
H20 2.736 4.303 3.737 -0.0039 -0.0010 0.0057
H21 -1.898 6.923 4.949 0.0014 0.0003 0.0000
H22 -1.980 9.222 2.502 0.0003 0.0003 -0.0004
H23 -0.845 5.670 -0.684 0.0000 0.0000 -0.0003
H24 -4.445 -1.011 -3.459 0.0000 -0.0001 0.0001
H25 -5.489 -3.524 -1.494 0.0002 0.0002 -0.0001
H26 -1.792 -5.671 1.192 -0.0001 0.0001 0.0000
H27 2.294 -7.861 0.572 0.0001 -0.0001 0.0001
H28 3.439 -3.773 -6.317 0.0003 0.0001 -0.0004
H29 -0.647 -1.590 -5.696 0.0000 0.0000 0.0001

## F/C(=C\[SiH3])C1CC1

atom x y z Fx Fy Fz
F1 -2.886 0.961 2.097 0.0001 0.0000 0.0000
C2 -1.006 -0.135 0.748 -0.0006 0.0010 0.0005
C3 1.209 -0.558 1.862 0.0002 -0.0002 -0.0007
Si4 1.954 0.287 5.181 0.0000 0.0001 0.0004
C5 -1.825 -0.646 -1.858 -0.0032 0.0007 -0.0018
C6 0.073 -1.027 -3.921 -0.0025 0.0003 -0.0034
C7 -1.431 1.375 -3.836 -0.0594 0.0070 -0.0539
H8 2.617 -1.477 0.697 0.0000 0.0002 0.0001
H9 -0.305 0.102 6.795 0.0000 0.0000 -0.0001
H10 2.979 2.878 5.345 -0.0002 -0.0001 -0.0001
H11 3.903 -1.475 6.112 0.0001 -0.0001 0.0000
H12 -3.576 -1.692 -1.986 0.0005 -0.0003 0.0001
H13 2.048 -0.914 -3.429 0.0006 0.0006 -0.0004
H14 -0.380 -2.397 -5.361 0.0002 -0.0002 0.0006
H15 -3.356 1.731 -5.619 0.0674 -0.0113 0.0621
H16 -0.463 3.067 -3.237 -0.0033 0.0024 -0.0034